## Isomers (calculated, isolated molecules, 298.15 K)

### C9H13N5O2S (±1.1 kJ/mol)

isomer	relative enthalpy (kJ/mol)
CS(=O)(=O)[C@H]1C[C@H](/N=C/c2ncccn2)NN1	0.0
CS(=O)(=O)[C@H]1C[C@H](/N=C\c2ncccn2)NN1	15.3
CS(=O)(=O)[C@H]1C[C@@H](/N=C/c2ncccn2)NN1	16.3
CS(=O)(=O)[C@H]1C[C@@H](/N=C\c2ncccn2)NN1	23.8

### C12H18N4O3S (±1.3 kJ/mol)

isomer	relative enthalpy (kJ/mol)
C[C@]1(C[C@H](O)/C=N\O)CCC[C@@H](/N=C/c2ncon2)S1	0.0
C[C@]1(C[C@H](O)/C=N\O)CCC[C@H](/N=C/c2ncon2)S1	14.8
C[C@]1(C[C@H](O)/C=N/O)CCC[C@H](/N=C\c2ncon2)S1	17.0
C[C@]1(C[C@H](O)/C=N/O)CCC[C@@H](/N=C\c2ncon2)S1	20.2

### C5H9NO5 (±2 kJ/mol)

isomer	relative enthalpy (kJ/mol)
CC(=O)N[C@H](O)C(=O)OCO	0.0
CC(=O)O[C@H](O)C(=O)OCN	10.2
COCOC(=O)[C@H](O)C(N)=O	41.7
CC[C@H](O)C(=O)OC[N+](=O)[O-]	310.4

### C15H21N3O (±3 kJ/mol)

isomer	relative enthalpy (kJ/mol)
O=C(Nc1cnc2c(c1)CCCC2)NC1CCCC1	0.0
CC(C)(C[C@H](O)CCc1ccncc1)c1ncc[nH]1	80.1
C[C@H]1CN[C@H](NC(=O)c2cccnc2)C[C@H]2CC[C@@H]21	137.9
CCOc1ccc2nnn(CC3CCCCC3)c2c1	170.3
C(=C/[C@H]1C[C@@H]2CC[C@@H]3CCCO[C@]32C1)/c1cn[nH]n1	226.2
CN(C)c1cnncc1C(=O)[C@H]1CC[C@@H]2CCC[C@@H]21	236.6
NNc1ccc(/C=C/C(=O)[C@H]2CCCCNC2)cc1	259.5
C=CC#CN1CCCN(C#C[C@H]2NCC[C@@H]2OC)C1	637.0